Computed proton affinities (gas phase, 298.15 K, machine-learned potential, ±0.02 eV):

N#CC1C=COC1

ion formed       atom  proton affinity (eV)
[NH+]#CC1C=COC1  N     8.219
N#CC1C=C[OH+]C1  O     7.528

N#CCC1C=COC1

ion formed        atom  proton affinity (eV)
[NH+]#CCC1C=COC1  N     8.325
N#CCC1C=C[OH+]C1  O     8.137